Reaction enthalpies from bond strengths (calculated, gas phase, 298.15 K, bond dissociation enthalpies in kcal/mol, ±0.5 kcal/mol)

O=C1CCC([N+](=O)[O-])CC1Cl + S -> O=C1CCC(S)CC1Cl + O=[NH+][O-]: ΔH 6.6 kcal/mol
  broken: C-N in O=C1CCC([N+](=O)[O-])CC1Cl 60.7, S-H in S 90.9
  formed: C-S in O=C1CCC(S)CC1Cl 74.6, N-H in O=[NH+][O-] 70.4

O=C(O)CC(=O)C(=O)COc1ccccc1 + Cl -> ClCOc1ccccc1 + O=CC(=O)CC(=O)O: ΔH 11.9 kcal/mol
  broken: C-C in O=C(O)CC(=O)C(=O)COc1ccccc1 78.8, Cl-H in Cl 103.0
  formed: C-Cl in ClCOc1ccccc1 82.5, C-H in O=CC(=O)CC(=O)O 87.4

O=C(O)CCCC(Br)Br + Cl -> O=C(O)CCCl + CC(Br)Br: ΔH 7.2 kcal/mol
  broken: C-C in O=C(O)CCCC(Br)Br 89.2, Cl-H in Cl 103.0
  formed: C-Cl in O=C(O)CCCl 84.0, C-H in CC(Br)Br 101.0